Computed heats of reaction (isolated molecules, 298.15 K, machine-learned potential, ±1 kcal/mol)

reaction: type, reaction enthalpy (kcal/mol), ΔG (kcal/mol)
- CC(=O)c1ccc2ccc(S(C)(=O)=O)nc2c1 + ClCl = CC(=O)c1ccc2ccc(S(C)(=O)=O)nc2c1Cl + Cl: chlorination of the aromatic ring, -23.1, -22.3
- CC(=O)c1ccc2ccc(S(C)(=O)=O)nc2c1 + CN = CN=C(C)c1ccc2ccc(S(C)(=O)=O)nc2c1 + O: imine formation with methylamine, -1.0, 0.3
- CC(=O)c1ccc2ccc(S(C)(=O)=O)nc2c1 + C = CC + CS(=O)(=O)c1ccc2ccc(C=O)cc2n1: exchange of groups with methane, 9.1, 8.2
- CC(=O)c1ccc2ccc(S(C)(=O)=O)nc2c1 + O[N+](=O)[O-] = CC(=O)c1cc2nc(S(C)(=O)=O)ccc2cc1[N+](=O)[O-] + O: nitration of the aromatic ring with nitric acid, -22.1, -20.8
- CC(=O)c1ccc2ccc(S(C)(=O)=O)nc2c1 + ClCl = CS(=O)(=O)c1ccc2ccc(C(=O)CCl)cc2n1 + Cl: chlorination of a saturated carbon, -23.6, -22.8
- CC(=O)c1ccc2ccc(S(C)(=O)=O)nc2c1 + ClCl = CC(=O)c1ccc2ccc(S(=O)(=O)CCl)nc2c1 + Cl: chlorination of a saturated carbon, -23.1, -22.2
- CC(=O)c1ccc2ccc(S(C)(=O)=O)nc2c1 + O = CC(O)(O)c1ccc2ccc(S(C)(=O)=O)nc2c1: hydration of the carbonyl group, -3.4, 8.5
- CC(=O)c1ccc2ccc(S(C)(=O)=O)nc2c1 + ClCl = CC(=O)c1ccc2c(Cl)cc(S(C)(=O)=O)nc2c1 + Cl: chlorination of the aromatic ring, -28.2, -27.7